**Computed enthalpies of homolysis of O=C(Cc1ccccc1SC(CCO)c1cnc[nH]1)c1cnns1 (isolated molecules, 298.15 K, ±0.03 eV)**

| bond | radicals formed | enthalpy of homolysis (eV) |
| --- | --- | --- |
| C-C | O=[C]c1cnns1 + [CH2]c1ccccc1SC(CCO)c1cnc[nH]1 | 3.335 |
| C-C | [CH2]C(=O)c1cnns1 + OCCC(Sc1[c]cccc1)c1cnc[nH]1 | 4.318 |
| C-S | O=C(Cc1[c]cccc1)c1cnns1 + OCCC([S])c1cnc[nH]1 | 3.891 |
| C-S | O=C(Cc1ccccc1[S])c1cnns1 + OCC[CH]c1cnc[nH]1 | 2.413 |
| C-C | O=C(Cc1ccccc1S[CH]c1cnc[nH]1)c1cnns1 + [CH2]CO | 3.125 |
| C-C | [CH2]C(Sc1ccccc1CC(=O)c1cnns1)c1cnc[nH]1 + [CH2]O | 3.766 |
| C-O | [CH2]CC(Sc1ccccc1CC(=O)c1cnns1)c1cnc[nH]1 + [OH] | 4.071 |
| C-C | O=C(Cc1ccccc1S[CH]CCO)c1cnns1 + [c]1cnc[nH]1 | 4.551 |
| C-C | O=[C]Cc1ccccc1SC(CCO)c1cnc[nH]1 + [c]1cnns1 | 4.437 |
| C-H | O=C([CH]c1ccccc1SC(CCO)c1cnc[nH]1)c1cnns1 + [H] | 3.666 |
| C-H | O=C(Cc1[c]cccc1SC(CCO)c1cnc[nH]1)c1cnns1 + [H] | 4.879 |
| C-H | O=C(Cc1c[c]ccc1SC(CCO)c1cnc[nH]1)c1cnns1 + [H] | 4.920 |
| C-H | O=C(Cc1cc[c]cc1SC(CCO)c1cnc[nH]1)c1cnns1 + [H] | 4.900 |
| C-H | O=C(Cc1ccc[c]c1SC(CCO)c1cnc[nH]1)c1cnns1 + [H] | 4.826 |
| C-H | O=C(Cc1ccccc1S[C](CCO)c1cnc[nH]1)c1cnns1 + [H] | 3.556 |
| C-H | O=C(Cc1ccccc1SC([CH]CO)c1cnc[nH]1)c1cnns1 + [H] | 4.317 |
| C-H | O=C(Cc1ccccc1SC(C[CH]O)c1cnc[nH]1)c1cnns1 + [H] | 4.113 |
| O-H | [O]CCC(Sc1ccccc1CC(=O)c1cnns1)c1cnc[nH]1 + [H] | 4.565 |
| C-H | O=C(Cc1ccccc1SC(CCO)c1[c]nc[nH]1)c1cnns1 + [H] | 5.090 |
| C-H | O=C(Cc1ccccc1SC(CCO)c1cn[c][nH]1)c1cnns1 + [H] | 5.065 |
| N-H | O=C(Cc1ccccc1SC(CCO)C1=CN=C[N]1)c1cnns1 + [H] | 4.052 |
| C-H | O=C(Cc1ccccc1SC(CCO)c1cnc[nH]1)c1[c]nns1 + [H] | 5.077 |